## Conformers (calculated, isolated molecules, atoms numbered as in the SMILES, hydrogens last, ±0.1 kcal/mol)

### CC(=O)N[C@]1(CO)c2ccoc2C[C@@H]1OC(=O)[C@H]1CCCCO1

conformer,shape,energy above the lowest (kcal/mol)
1,C1-C2-N4-C5 -175°; C2-N4-C5-C6 174°; N4-C5-C6-O7 41°; C5-C6-O7-H30 67°; C13-C14-O15-C16 154°; C16 on C18 axial; hydrogen bond O7-H···O17 1.84 Å,0.00
2,C1-C2-N4-C5 173°; C2-N4-C5-C6 69°; N4-C5-C6-O7 -79°; C5-C6-O7-H30 40°; C13-C14-O15-C16 150°; C16 on C18 axial; hydrogen bond O7-H···O3 1.79 Å,1.75
3,C1-C2-N4-C5 -163°; C2-N4-C5-C6 -72°; N4-C5-C6-O7 -61°; C5-C6-O7-H30 64°; C13-C14-O15-C16 86°; C16 on C18 equatorial,3.02
4,C1-C2-N4-C5 170°; C2-N4-C5-C6 62°; N4-C5-C6-O7 -86°; C5-C6-O7-H30 51°; C13-C14-O15-C16 79°; C16 on C18 axial; hydrogen bond O7-H···O3 1.80 Å,3.16
5,C1-C2-N4-C5 -179°; C2-N4-C5-C6 176°; N4-C5-C6-O7 42°; C5-C6-O7-H30 66°; C13-C14-O15-C16 155°; hydrogen bond O7-H···O17 1.85 Å,3.52

### CC(=O)N[C@]1(CO)c2ccoc2C[C@@H]1OC(=O)[C@@H]1CCCCO1

conformer,shape,energy above the lowest (kcal/mol)
1,C1-C2-N4-C5 174°; C2-N4-C5-C6 63°; N4-C5-C6-O7 -83°; C5-C6-O7-H30 49°; C13-C14-O15-C16 157°; C16 on C18 equatorial; hydrogen bond O7-H···O3 1.80 Å,0.00
2,C1-C2-N4-C5 -179°; C2-N4-C5-C6 -51°; N4-C5-C6-O7 174°; C5-C6-O7-H30 -88°; C13-C14-O15-C16 150°; C16 on C18 equatorial; hydrogen bond O7-H···O17 2.13 Å,2.88
3,C1-C2-N4-C5 161°; C2-N4-C5-C6 -175°; N4-C5-C6-O7 56°; C5-C6-O7-H30 179°; C13-C14-O15-C16 75°; C16 on C18 equatorial,3.27

### NCN[C@H]1CC[C@H]2CNCC[C@@]2(C(=O)c2nn[nH]n2)OC1

conformer,shape,energy above the lowest (kcal/mol)
1,H22-N1-C2-N3 -177°; N1-C2-N3-C4 66°; C2-N3-C4-C5 51°; C11-C12-C13-O14 -153°; C12-C13-C15-N16 -2°,0.00
2,H22-N1-C2-N3 -62°; N1-C2-N3-C4 175°; C2-N3-C4-C5 53°; C11-C12-C13-O14 -154°; C12-C13-C15-N16 -1°,0.19
3,H22-N1-C2-N3 47°; N1-C2-N3-C4 68°; C2-N3-C4-C5 51°; C11-C12-C13-O14 -154°; C12-C13-C15-N16 -164°,0.45
4,H22-N1-C2-N3 47°; N1-C2-N3-C4 -174°; C2-N3-C4-C5 173°; C11-C12-C13-O14 -115°; C12-C13-C15-N16 135°; C6 on C7 axial; C13 on C12 axial; O20 on C12 equatorial,0.78
5,H22-N1-C2-N3 -82°; N1-C2-N3-C4 63°; C2-N3-C4-C5 75°; C11-C12-C13-O14 -118°; C12-C13-C15-N16 138°; C6 on C7 axial; C13 on C12 axial; O20 on C12 equatorial,0.98

### NCN[C@H]1CC[C@@H]2CNCC[C@@]2(C(=O)c2nn[nH]n2)OC1

conformer,shape,energy above the lowest (kcal/mol)
1,H22-N1-C2-N3 176°; N1-C2-N3-C4 179°; C2-N3-C4-C5 59°; C11-C12-C13-O14 -108°; C12-C13-C15-N16 147°; C6 on C7 equatorial; C13 on C12 axial; O20 on C12 equatorial,0.00
2,H22-N1-C2-N3 67°; N1-C2-N3-C4 168°; C2-N3-C4-C5 63°; C11-C12-C13-O14 -111°; C12-C13-C15-N16 -34°; C6 on C7 equatorial; C13 on C12 axial; O20 on C12 equatorial,0.06
3,H22-N1-C2-N3 164°; N1-C2-N3-C4 60°; C2-N3-C4-C5 61°; C11-C12-C13-O14 -109°; C12-C13-C15-N16 150°; C6 on C7 equatorial; C13 on C12 axial; O20 on C12 equatorial,0.40
4,H22-N1-C2-N3 47°; N1-C2-N3-C4 -172°; C2-N3-C4-C5 170°; C11-C12-C13-O14 -104°; C12-C13-C15-N16 -45°; C6 on C7 equatorial; C13 on C12 axial; O20 on C12 equatorial,0.70
5,H22-N1-C2-N3 -71°; N1-C2-N3-C4 -168°; C2-N3-C4-C5 -56°; C11-C12-C13-O14 -109°; C12-C13-C15-N16 146°; C6 on C7 equatorial; C13 on C12 axial; O20 on C12 equatorial,1.92